## Enthalpies of homolysis (calculated, gas phase, 298.15 K, ±2 kJ/mol)

### C=CCC(=O)N(C)C

| bond | radicals formed | enthalpy of homolysis (kJ/mol) |
| --- | --- | --- |
| C-H | [CH]=CCC(=O)N(C)C + [H] (hydrogen atom) | 464 |
| C-H | C=[C]CC(=O)N(C)C + [H] (hydrogen atom) | 450 |
| C-C | [CH]=C (vinyl radical) + [CH2]C(=O)N(C)C | 405 |
| C-H | [CH2]N(C)C(=O)CC=C + [H] (hydrogen atom) | 385 |
| C-N | C=CC[C]=O + C[N]C | 376 |
| C-N | C=CCC(=O)[N]C + [CH3] (methyl radical) | 372 |
| C-H | C=C[CH]C(=O)N(C)C + [H] (hydrogen atom) | 345 |
| C-C | [CH2]C=C (allyl radical) + CN(C)[C]=O | 292 |

### C=CCC(=O)N(C)CC

| bond | radicals formed | enthalpy of homolysis (kJ/mol) |
| --- | --- | --- |
| C-H | [CH]=CCC(=O)N(C)CC + [H] (hydrogen atom) | 464 |
| C-H | C=[C]CC(=O)N(C)CC + [H] (hydrogen atom) | 451 |
| C-H | [CH2]CN(C)C(=O)CC=C + [H] (hydrogen atom) | 426 |
| C-C | [CH]=C (vinyl radical) + [CH2]C(=O)N(C)CC | 405 |
| C-H | C=CCC(=O)N(C)[CH]C + [H] (hydrogen atom) | 388 |
| C-H | [CH2]N(CC)C(=O)CC=C + [H] (hydrogen atom) | 384 |
| C-N | C=CC[C]=O + CC[N]C | 377 |
| C-N | C=CCC(=O)[N]C + [CH2]C (ethyl radical) | 376 |
| C-N | C=CCC(=O)[N]CC + [CH3] (methyl radical) | 373 |
| C-H | C=C[CH]C(=O)N(C)CC + [H] (hydrogen atom) | 344 |
| C-C | [CH2]N(C)C(=O)CC=C + [CH3] (methyl radical) | 342 |
| C-C | [CH2]C=C (allyl radical) + CCN(C)[C]=O | 293 |